## Bond dissociation enthalpies (computed, isolated molecules, 298.15 K, some bonds left out, ±1.9 kJ/mol)

### CC(=O)NCC=[N+]=[N-]

bond: radicals formed | bond dissociation enthalpy (kJ/mol)
- N-H: CC(=O)[N]CC=[N+]=[N-] + hydrogen atom, [H] | 443
- C-H: [CH2]C(=O)NCC=[N+]=[N-] + hydrogen atom, [H] | 412
- C-N: acetyl radical, C[C]=O + [N-]=[N+]=CC[NH] | 407
- C-H: CC(=O)NC[C]=[N+]=[N-] + hydrogen atom, [H] | 403
- C-C: methyl radical, [CH3] + [N-]=[N+]=CCN[C]=O | 371
- C-C: [CH2]NC(C)=O + [CH]=[N+]=[N-] | 334
- C-N: CC([NH])=O + [CH2]C=[N+]=[N-] | 324
- C-H: CC(=O)N[CH]C=[N+]=[N-] + hydrogen atom, [H] | 279

### COC(O)CCN

- O-H: COC([O])CCN + hydrogen atom, [H] | 448
- C-O: CO[CH]CCN + hydroxyl radical, [OH] | 422
- C-H: COC(O)[CH]CN + hydrogen atom, [H] | 419
- N-H: COC(O)CC[NH] + hydrogen atom, [H] | 414
- C-H: [CH2]OC(O)CCN + hydrogen atom, [H] | 398
- C-H: COC(O)C[CH]N + hydrogen atom, [H] | 392
- C-H: CO[C](O)CCN + hydrogen atom, [H] | 390
- C-C: CO[CH]O + [CH2]CN | 383
- C-O: methoxy radical, C[O] + NCC[CH]O | 369
- C-N: [CH2]CC(O)OC + amino radical, [NH2] | 365
- C-C: [CH2]C(O)OC + [CH2]N | 358
- C-O: methyl radical, [CH3] + NCCC([O])O | 351

### O=C1C=CC(=O)C(O)=C1

- C-O: O=C1[C]=CC(=O)C=C1 + hydroxyl radical, [OH] | 495
- C-H: O=C1[C]=C(O)C(=O)C=C1 + hydrogen atom, [H] | 486
- C-H: O=C1[C]=CC(=O)C(O)=C1 + hydrogen atom, [H] | 476
- C-H: O=C1C=[C]C(=O)C(O)=C1 + hydrogen atom, [H] | 475
- O-H: [O]C1=CC(=O)C=CC1=O + hydrogen atom, [H] | 405

### CC(=O)OCO[N+](=O)[O-]

- C-H: [CH2]C(=O)OCO[N+](=O)[O-] + hydrogen atom, [H] | 413
- C-O: acetyl radical, C[C]=O + [O]CO[N+](=O)[O-] | 406
- C-C: methyl radical, [CH3] + O=[C]OCO[N+](=O)[O-] | 400
- C-O: CC([O])=O + [CH2]O[N+](=O)[O-] | 376
- C-O: [CH2]OC(C)=O + [O][N+](=O)[O-] | 348
- N-O: CC(=O)OC[O] + O=[N+][O-] | 157

### C=CC(=C)c1ccco1

- C-H: C=CC(=C)c1c[c]co1 + hydrogen atom, [H] | 502
- C-H: C=CC(=C)c1cc[c]o1 + hydrogen atom, [H] | 501
- C-H: C=CC(=C)c1[c]cco1 + hydrogen atom, [H] | 495
- C-C: C=[C]C=C + [c]1ccco1 | 478
- C-H: [CH]=C(C=C)c1ccco1 + hydrogen atom, [H] | 475
- C-H: [CH]=CC(=C)c1ccco1 + hydrogen atom, [H] | 461
- C-C: vinyl radical, [CH]=C + C=[C]c1ccco1 | 446
- C-H: C=[C]C(=C)c1ccco1 + hydrogen atom, [H] | 424

### C=C(C)C=CC(N)=O

- C-C: C=[C]C + [CH]=CC(N)=O | 479
- C-H: [CH]=C(C)C=CC(N)=O + hydrogen atom, [H] | 472
- N-H: C=C(C)C=CC([NH])=O + hydrogen atom, [H] | 465
- C-H: C=C(C)C=[C]C(N)=O + hydrogen atom, [H] | 462
- C-H: C=C(C)[C]=CC(N)=O + hydrogen atom, [H] | 431
- C-C: [CH]=CC(=C)C + N[C]=O | 419
- C-N: C=C(C)C=C[C]=O + amino radical, [NH2] | 409
- C-H: [CH2]C(=C)C=CC(N)=O + hydrogen atom, [H] | 381
- C-C: C=[C]C=CC(N)=O + methyl radical, [CH3] | 377

### CCC(=O)OCC=O

- C-H: [CH2]CC(=O)OCC=O + hydrogen atom, [H] | 426
- C-O: CC[C]=O + [O]CC=O | 419
- C-C: ethyl radical, [CH2]C + O=[C]OCC=O | 400
- C-H: C[CH]C(=O)OCC=O + hydrogen atom, [H] | 392
- C-H: CCC(=O)OC[C]=O + hydrogen atom, [H] | 375
- C-H: CCC(=O)O[CH]C=O + hydrogen atom, [H] | 371
- C-C: methyl radical, [CH3] + [CH2]C(=O)OCC=O | 364
- C-C: [CH2]OC(=O)CC + formyl radical, [CH]=O | 339
- C-O: CCC([O])=O + [CH2]C=O | 335

### C=CC(Cl)CO

- C-H: [CH]=CC(Cl)CO + hydrogen atom, [H] | 467
- C-H: C=[C]C(Cl)CO + hydrogen atom, [H] | 452
- O-H: C=CC(Cl)C[O] + hydrogen atom, [H] | 448
- C-C: vinyl radical, [CH]=C + OC[CH]Cl | 419
- C-O: [CH2]C(Cl)C=C + hydroxyl radical, [OH] | 399
- C-H: C=CC(Cl)[CH]O + hydrogen atom, [H] | 396
- C-H: C=C[C](Cl)CO + hydrogen atom, [H] | 354
- C-Cl: C=C[CH]CO + chlorine atom, [Cl] | 305
- C-C: C=C[CH]Cl + [CH2]O | 305